Proton affinities (computed, gas phase, 298.15 K, machine-learned potential, ±0.02 eV)

**C#CCC(=O)F**

ion formed	atom	proton affinity (eV)
C#CCC(=[OH+])F	O	7.571

**CON(C)C(=O)O**

ion formed	atom	proton affinity (eV)
CON(C)C(O)=[OH+]	O	8.949
CON(C)C(=O)[OH2+]	O	7.661

**NCCC(N)C(N)=O**

ion formed	atom	proton affinity (eV)
NC(=O)C(N)CC[NH3+]	N	10.248
NCCC([NH3+])C(N)=O	N	10.122

**O=CCC(=O)C[N+](=O)[O-]**

ion formed	atom	proton affinity (eV)
O=C(CC=[OH+])C[N+](=O)[O-]	O	8.177
O=CCC(=[OH+])C[N+](=O)[O-]	O	8.168

**C=CCC1OC1C#N**

ion formed	atom	proton affinity (eV)
C=CCC1OC1C#[NH+]	N	8.057
C=CCC1[OH+]C1C#N	O	7.829

**COc1coc(OC)n1**

ion formed	atom	proton affinity (eV)
COc1coc(OC)[nH+]1	N	9.494
COc1nc([OH+]C)co1	O	7.931
COc1coc([OH+]C)n1	O	7.391

**CNC(=O)CP(=O)(O)O**

ion formed	atom	proton affinity (eV)
CNC(=[OH+])CP(=O)(O)O	O	9.404
CNC(=O)CP(O)(O)=[OH+]	O	9.207

**CC(=O)NCC=CBr**

ion formed	atom	proton affinity (eV)
CC(=[OH+])NCC=CBr	O	9.154